Calculated bonds broken and formed (isolated molecules, 298.15 K, bond dissociation enthalpies in kJ/mol, ±2 kJ/mol):

O=C(O)C(=O)CCl + BrBr → O=C(O)Br + O=C(Br)CCl: ΔH -48 kJ/mol
  broken: C-C in O=C(O)C(=O)CCl 331, Br-Br in BrBr 192
  formed: C-Br in O=C(O)Br 288, C-Br in O=C(Br)CCl 283